## Conformers (computed, gas phase, atoms numbered as in the SMILES, hydrogens last, from a machine-learned potential, ±0.1 kcal/mol)

### [SiH3]OCOc1ccccc1

conformer,shape,energy above the lowest (kcal/mol)
1,Si1-O2-C3-O4 46°; O2-C3-O4-C5 75°; C3-O4-C5-C6 169°,0.00
2,Si1-O2-C3-O4 -48°; O2-C3-O4-C5 176°; C3-O4-C5-C6 -175°,2.31
3,Si1-O2-C3-O4 -159°; O2-C3-O4-C5 77°; C3-O4-C5-C6 173°,2.58
4,Si1-O2-C3-O4 171°; O2-C3-O4-C5 80°; C3-O4-C5-C6 162°,2.67

### [SiH3]OCc1ccccc1

conformer,shape,energy above the lowest (kcal/mol)
1,Si1-O2-C3-C4 64°; O2-C3-C4-C5 57°,0.00
2,Si1-O2-C3-C4 -180°; O2-C3-C4-C5 140°,0.54
3,Si1-O2-C3-C4 -179°; O2-C3-C4-C5 89°,0.78

### [SiH3]OCc1ccco1

conformer,shape,energy above the lowest (kcal/mol)
1,Si1-O2-C3-C4 -48°; O2-C3-C4-C5 -94°,0.00
2,Si1-O2-C3-C4 176°; O2-C3-C4-C5 107°,0.71
3,Si1-O2-C3-C4 180°; O2-C3-C4-C5 0°,0.94

### [SiH3][SiH2]OCBr

conformer,shape,energy above the lowest (kcal/mol)
1,Si1-Si2-O3-C4 -80°; Si2-O3-C4-Br5 67°,0.00
2,Si1-Si2-O3-C4 179°; Si2-O3-C4-Br5 -180°,3.17

### [SiH3][SiH2]OCC1CCC1

conformer,shape,energy above the lowest (kcal/mol)
1,Si1-Si2-O3-C4 180°; Si2-O3-C4-C5 -180°; O3-C4-C5-C6 -53°,0.00
2,Si1-Si2-O3-C4 -180°; Si2-O3-C4-C5 180°; O3-C4-C5-C6 -70°,0.39
3,Si1-Si2-O3-C4 -67°; Si2-O3-C4-C5 166°; O3-C4-C5-C6 -54°,0.46
4,Si1-Si2-O3-C4 179°; Si2-O3-C4-C5 180°; O3-C4-C5-C6 -168°,0.68
5,Si1-Si2-O3-C4 175°; Si2-O3-C4-C5 -101°; O3-C4-C5-C6 -173°,0.85

### [SiH3][SiH2]OC[C@@H]1CO1

conformer,shape,energy above the lowest (kcal/mol)
1,Si1-Si2-O3-C4 -163°; Si2-O3-C4-C5 -72°; O3-C4-C5-C6 146°,0.00
2,Si1-Si2-O3-C4 94°; Si2-O3-C4-C5 -79°; O3-C4-C5-C6 146°,0.12
3,Si1-Si2-O3-C4 -175°; Si2-O3-C4-C5 180°; O3-C4-C5-C6 -95°,0.70
4,Si1-Si2-O3-C4 -178°; Si2-O3-C4-C5 -177°; O3-C4-C5-C6 153°,0.76